Computed conformers (isolated molecules, atoms numbered as in the SMILES, hydrogens last, ±0.004 eV)

C=CCCNC(=O)CC(C)C:

conformer: shape, relative energy (eV)
- 1: C1-C2-C3-C4 -108°; C2-C3-C4-N5 64°; C3-C4-N5-C6 91°; C4-N5-C6-O7 9°; N5-C6-C8-C9 129°, 0.000
- 2: C1-C2-C3-C4 110°; C2-C3-C4-N5 -62°; C3-C4-N5-C6 -120°; C4-N5-C6-O7 -5°; N5-C6-C8-C9 -127°, 0.014
- 3: C1-C2-C3-C4 -111°; C2-C3-C4-N5 63°; C3-C4-N5-C6 80°; C4-N5-C6-O7 10°; N5-C6-C8-C9 78°, 0.027
- 4: C1-C2-C3-C4 -115°; C2-C3-C4-N5 -176°; C3-C4-N5-C6 80°; C4-N5-C6-O7 3°; N5-C6-C8-C9 -131°, 0.043
- 5: C1-C2-C3-C4 -121°; C2-C3-C4-N5 59°; C3-C4-N5-C6 -96°; C4-N5-C6-O7 -9°; N5-C6-C8-C9 -91°, 0.052

CS(=O)(=O)C=C=CCC(=O)O:

- 1: C1-S2-C5-C6 -96°; C6-C7-C8-C9 -8°; C7-C8-C9-O10 -20°; C8-C9-O11-H19 177°, 0.000
- 2: C1-S2-C5-C6 15°; C6-C7-C8-C9 -103°; C7-C8-C9-O10 15°; C8-C9-O11-H19 -177°, 0.003
- 3: C1-S2-C5-C6 107°; C6-C7-C8-C9 122°; C7-C8-C9-O10 -132°; C8-C9-O11-H19 179°, 0.033
- 4: C1-S2-C5-C6 -59°; C6-C7-C8-C9 -100°; C7-C8-C9-O10 55°; C8-C9-O11-H19 -179°, 0.054

19
CS(=O)(=O)C=C=CCC(=O)O conformer 1, 0.000 eV
C 1.1184 -2.3459 -0.6621
S 0.9738 -1.1610 -1.9604
O 2.0399 -1.3779 -2.8934
O -0.3883 -1.1488 -2.3986
C 1.3179 0.3644 -1.1371
C 0.3257 1.0928 -0.7066
C -0.7182 1.7951 -0.3605
C -1.4422 1.7435 0.9516
C -1.0238 0.6435 1.8889
O -0.4496 -0.3707 1.5960
O -1.4153 0.9216 3.1468
H 2.1360 -2.3274 -0.2822
H 0.8979 -3.3113 -1.1128
H 0.3999 -2.0950 0.1127
H 2.3621 0.6191 -1.0246
H -1.1050 2.4987 -1.0885
H -2.5102 1.6020 0.7666
H -1.3570 2.6946 1.4769
H -1.1619 0.1627 3.6875

19
CS(=O)(=O)C=C=CCC(=O)O conformer 2, 0.003 eV
C 2.1925 -0.4352 -0.4424
S 1.8719 0.7379 -1.7163
O 2.0896 2.0539 -1.1934
O 2.5562 0.3273 -2.9060
C 0.1408 0.5710 -2.0435
C -0.6638 -0.0488 -1.2278
C -1.4108 -0.6581 -0.3462
C -2.0176 0.0533 0.8271
C -1.2627 -0.2397 2.1019
O -0.1641 -0.7240 2.1696
O -1.9682 0.1370 3.1823
H 1.5691 -0.2350 0.4247
H 3.2442 -0.2948 -0.2021
H 2.0207 -1.4345 -0.8306
H -0.1660 1.0463 -2.9663
H -1.5693 -1.7259 -0.4340
H -1.9900 1.1335 0.6816
H -3.0610 -0.2245 0.9701
H -1.4114 -0.0397 3.9514

19
CS(=O)(=O)C=C=CCC(=O)O conformer 3, 0.033 eV
C -1.7520 3.1831 0.3346
S -0.7710 2.0693 1.2908
O 0.6036 2.2978 0.9672
O -1.2275 2.1357 2.6464
C -1.2399 0.4822 0.6720
C -0.4051 -0.1845 -0.0784
C 0.4921 -0.8027 -0.7954
C 1.5796 -1.6402 -0.1802
C 1.5651 -3.0645 -0.6746
O 1.6195 -4.0415 0.0198
O 1.5037 -3.1234 -2.0221
H -1.4616 3.1036 -0.7086
H -1.5364 4.1772 0.7201
H -2.8019 2.9431 0.4773
H -2.1965 0.1065 1.0085
H 0.4651 -0.7113 -1.8737
H 1.5009 -1.6565 0.9017
H 2.5481 -1.2135 -0.4508
H 1.5144 -4.0604 -2.2546

19
CS(=O)(=O)C=C=CCC(=O)O conformer 4, 0.054 eV
C -0.2409 0.4706 -2.2799
S -1.7580 -0.3588 -1.9398
O -2.8026 0.2509 -2.7078
O -1.5206 -1.7669 -2.0288
C -2.0988 0.0594 -0.2458
C -1.2493 -0.2429 0.6961
C -0.3539 -0.5619 1.5915
C 0.7640 0.3558 2.0056
C 2.0536 -0.0152 1.3069
O 2.1823 -0.1116 0.1156
O 3.0612 -0.2144 2.1729
H -0.4003 1.5412 -2.1893
H 0.0093 0.2066 -3.3053
H 0.5248 0.1182 -1.5926
H -3.0526 0.5420 -0.0835
H -0.4009 -1.5455 2.0433
H 0.5317 1.3791 1.7139
H 0.9100 0.3248 3.0820
H 3.8409 -0.4315 1.6447

CC(=O)[C@H]1CC[C@H]2C[C@@H](Cl)N[C@@H]2[C@H]1C(C)(C)C:

- 1: C1-C2-C4-C5 91°; C12-C13-C14-C15 -79°; C2 on C4 axial; C8 on C7 equatorial; N11 on C12 equatorial; C14 on C13 equatorial, 0.000
- 2: C1-C2-C4-C5 152°; C12-C13-C14-C15 -164°, 0.036
- 3: C1-C2-C4-C5 -58°; C12-C13-C14-C15 172°; C2 on C4 axial; C8 on C7 equatorial; N11 on C12 equatorial; C14 on C13 equatorial, 0.123
- 4: C1-C2-C4-C5 -19°; C12-C13-C14-C15 -169°, 0.178

CC(=O)[C@H]1CC[C@@H]2C[C@H](Cl)N[C@H]2[C@H]1C(C)(C)C:

- 1: C1-C2-C4-C5 155°; C12-C13-C14-C15 -42°; C2 on C4 equatorial; C8 on C7 equatorial; N11 on C12 equatorial; C14 on C13 axial, 0.000
- 2: C1-C2-C4-C5 166°; C12-C13-C14-C15 -80°; C2 on C4 equatorial; C8 on C7 equatorial; N11 on C12 equatorial; C14 on C13 axial, 0.001
- 3: C1-C2-C4-C5 1°; C12-C13-C14-C15 162°; C2 on C4 equatorial; C8 on C7 equatorial; N11 on C12 equatorial; C14 on C13 axial, 0.040

CC(=O)O[C@H](N)COc1ccccc1:

- 1: C1-C2-O4-C5 -180°; C2-O4-C5-N6 -74°; O4-C5-N6-H19 68°; O4-C5-C7-O8 -63°; C5-C7-O8-C9 179°, 0.000
- 2: C1-C2-O4-C5 -180°; C2-O4-C5-N6 -69°; O4-C5-N6-H19 -63°; O4-C5-C7-O8 73°; C5-C7-O8-C9 -105°, 0.026
- 3: C1-C2-O4-C5 -176°; C2-O4-C5-N6 -73°; O4-C5-N6-H19 -56°; O4-C5-C7-O8 -59°; C5-C7-O8-C9 -78°, 0.029
- 4: C1-C2-O4-C5 177°; C2-O4-C5-N6 -70°; O4-C5-N6-H19 86°; O4-C5-C7-O8 -178°; C5-C7-O8-C9 180°, 0.051
- 5: C1-C2-O4-C5 -174°; C2-O4-C5-N6 -130°; O4-C5-N6-H19 70°; O4-C5-C7-O8 -62°; C5-C7-O8-C9 85°, 0.080

CSc1cc2cccc(SC)c2[nH]1:

- 1: C1-S2-C3-C4 96°; C8-C9-S10-C11 97°, 0.000
- 2: C1-S2-C3-C4 100°; C8-C9-S10-C11 -98°, 0.002
- 3: C1-S2-C3-C4 3°; C8-C9-S10-C11 96°, 0.012